**Enthalpies of homolysis, calculated (isolated molecules, 298.15 K, some bonds left out, ±2 kJ/mol)**

CC(C)(C)C1CCCC(C(N)=O)O1:

bond: radicals formed | enthalpy of homolysis (kJ/mol)
C-C: [CH3] + C[C](C)C1CCCC(C(N)=O)O1 | 365
C-C: C[C](C)C + NC(=O)C1CCC[CH]O1 | 356
C-C: CC(C)(C)C1CCC[CH]O1 + N[C]=O | 362
C-N: CC(C)(C)C1CCCC([C]=O)O1 + [NH2] | 426
C-H: [CH2]C(C)(C)C1CCCC(C(N)=O)O1 + [H] | 430
C-H: CC(C)(C)[C]1CCCC(C(N)=O)O1 + [H] | 400
C-H: CC(C)(C)C1[CH]CCC(C(N)=O)O1 + [H] | 419
C-H: CC(C)(C)C1C[CH]CC(C(N)=O)O1 + [H] | 415
C-H: CC(C)(C)C1CC[CH]C(C(N)=O)O1 + [H] | 421
N-H: CC(C)(C)C1CCCC(C([NH])=O)O1 + [H] | 485

Nc1ccc(C2CC2[N+](=O)[O-])cc1:

C-N: [NH2] + O=[N+]([O-])C1CC1c1cc[c]cc1 | 438
C-C: Nc1cc[c]cc1 + O=[N+]([O-])C1[CH]C1 | 477
N-H: [NH]c1ccc(C2CC2[N+](=O)[O-])cc1 + [H] | 382
C-H: Nc1[c]cc(C2CC2[N+](=O)[O-])cc1 + [H] | 474
C-H: Nc1c[c]c(C2CC2[N+](=O)[O-])cc1 + [H] | 468
C-H: Nc1ccc([C]2CC2[N+](=O)[O-])cc1 + [H] | 405
C-H: Nc1ccc(C2[CH]C2[N+](=O)[O-])cc1 + [H] | 465
C-H: Nc1ccc(C2C[C]2[N+](=O)[O-])cc1 + [H] | 468
C-N: Nc1ccc(C2[CH]C2)cc1 + O=[N+][O-] | 297